# Computed isomers (isolated molecules, 298.15 K)

## C9H16N2O3 (±1 kJ/mol)

isomer	enthalpy above the lowest of these (kJ/mol)
COC(=O)[C@]12C[C@H](N)CC[C@@H]1OCN2	34.1
COC(=O)[C@]12C[C@@H](N)CC[C@@H]1OCN2	29.9
COC(=O)[C@]12C[C@H](N)CC[C@H]1OCN2	5.2
COC(=O)[C@]12C[C@@H](N)CC[C@H]1OCN2	0.0

## C8H18S2Si (±2 kJ/mol)

isomer	enthalpy above the lowest of these (kJ/mol)
C=CCCSSC[Si](C)(C)C	20.4
C=C(C)CSSC[Si](C)(C)C	0.0

## C10H13FO (±0.9 kJ/mol)

isomer	enthalpy above the lowest of these (kJ/mol)
C#CC[C@H](C=C)OC/C=C\CF	7.7
C#CC[C@H](C=C)OC/C=C/CF	0.0

## C10H12S (±0.9 kJ/mol)

isomer	enthalpy above the lowest of these (kJ/mol)
C=CC/C(C)=C/c1cccs1	3.1
C=CC/C(C)=C\c1cccs1	0.0

## C6H11NO2S (±1.9 kJ/mol)

isomer	enthalpy above the lowest of these (kJ/mol)
C=C(/C=C/CN)S(C)(=O)=O	122.9
CC(C)(C#N)CS(C)(=O)=O	14.6
CC(C)(CC#N)S(C)(=O)=O	0.0

## C16H23N3O3S2 (±1.4 kJ/mol)

isomer	enthalpy above the lowest of these (kJ/mol)
O=S(=O)(N[C@H]1CCCc2cnncc21)[C@H]1CC[C@H]2COCC[C@H]2S1	18.2
O=S(=O)(N[C@H]1CCCc2cnncc21)[C@H]1CC[C@@H]2COCC[C@H]2S1	4.6
O=S(=O)(N[C@H]1CCCc2cnncc21)[C@H]1CC[C@H]2COCC[C@@H]2S1	2.1
O=S(=O)(N[C@H]1CCCc2cnncc21)[C@H]1CC[C@@H]2COCC[C@@H]2S1	0.0

## C7H18O3SSi (±0.9 kJ/mol)

isomer	enthalpy above the lowest of these (kJ/mol)
C[S@](=O)C[C@@H](O)[C@H](O)[Si](C)(C)C	6.6
C[S@](=O)C[C@@H](O)[C@@H](O)[Si](C)(C)C	4.4
C[S@](=O)C[C@H](O)[C@H](O)[Si](C)(C)C	3.5
C[S@](=O)C[C@H](O)[C@@H](O)[Si](C)(C)C	0.0

## C11H13FOSi (±1 kJ/mol)

isomer	enthalpy above the lowest of these (kJ/mol)
C=CO[C@H](/C=C\[SiH3])c1ccc(F)cc1	2.8
C=CO[C@H](/C=C/[SiH3])c1ccc(F)cc1	0.0